Computed positions (Å) and forces (meV/Å, ±9), one bond to hydrogen stretched or pressed. Atoms in the order of the SMILES, hydrogens last

molecule,bond,relaxed length (Å),length (Å),"force on H, away from its neighbour (meV/Å)",energy above the relaxed shape (meV)
O=C(O)C/C=C\[C@@H]1C[C@@H]1c1ccco1,C12–H25,1.076,0.989,4048,161
C=C[C@@H](O/C=C/C(=O)O)B(O)O,C1–H13,1.080,1.403,-4816,1049

O=C(O)C/C=C\[C@@H]1C[C@@H]1c1ccco1

26
positions, forces
O 2.027 -0.045 1.717 -21 1 8
C 0.922 0.242 2.101 19 -5 -19
O 0.044 -0.674 2.549 -5 1 9
C 0.333 1.630 2.129 -4 12 7
C -0.898 1.710 1.261 -10 4 37
C -0.857 1.654 -0.072 3 5 -32
C 0.399 1.552 -0.849 -10 -6 5
C 0.370 1.235 -2.313 0 14 -20
C 0.885 0.196 -1.360 17 -9 -10
C 0.135 -1.030 -1.086 21 9 10
C 0.512 -2.227 -0.562 -67 36 -25
C -0.670 -3.037 -0.514 322 3704 -1281
C -1.670 -2.271 -1.010 72 49 8
O -1.198 -1.044 -1.367 -9 21 -15
H 0.450 -1.538 2.405 8 -5 0
H 0.081 1.871 3.161 2 -6 -5
H 1.112 2.313 1.796 -2 2 1
H -1.856 1.768 1.759 14 -3 -8
H -1.788 1.663 -0.624 -4 -3 -1
H 1.207 2.186 -0.508 7 5 3
H 1.081 1.720 -2.965 1 -1 8
H -0.603 1.048 -2.745 -5 -1 7
H 1.954 0.054 -1.310 -17 -5 1
H 1.508 -2.488 -0.252 7 -1 4
H -0.752 -3.970 -0.196 -324 -3816 1312
H -2.718 -2.436 -1.171 -15 -1 -7

C=C[C@@H](O/C=C/C(=O)O)B(O)O

21
positions, forces
C 2.230 0.420 -2.750 3217 2047 -1655
C 1.649 0.896 -1.651 328 261 -135
C 0.446 0.279 -1.012 -13 -52 -34
O 0.714 0.229 0.415 27 14 -25
C -0.067 -0.610 1.113 -20 -20 22
C 0.006 -0.688 2.448 20 15 -3
C -0.835 -1.601 3.215 -6 4 -12
O -0.818 -1.698 4.418 1 -6 7
O -1.666 -2.353 2.449 -30 -29 37
B -0.856 1.159 -1.291 -3 22 18
O -1.427 1.075 -2.515 -7 7 3
O -1.370 1.982 -0.341 -3 -23 -58
H 3.315 1.084 -3.342 -3727 -2284 2021
H 1.876 -0.484 -3.227 215 64 -182
H 2.015 1.805 -1.186 -22 -23 3
H 0.322 -0.739 -1.388 -18 -8 7
H -0.759 -1.224 0.547 4 -6 -8
H 0.696 -0.080 3.013 -12 -9 -5
H -2.164 -2.898 3.071 32 29 -36
H -2.181 1.663 -2.608 0 -7 -3
H -0.881 1.937 0.483 20 5 36